## Geometry and vibrations, calculated (isolated molecules, Å, at the energy minimum)

### CC(=O)N[C@@H]1S[C@@H]([C@H](NC2CCCCC2)Oc2nnns2)[C@H]1CN, C14H24N6O2S2

Frequencies (harmonic, cm-1): 18, 22, 27, 30, 32, 39, 47, 54, 69, 84, 118, 138, 145, 155, 169, 199, 215, 230, 231, 276, 291, 300, 304, 323, 348, 381, 412, 420, 441, 468, 484, 489, 500, 524, 544, 572, 596, 608, 624, 638, 653, 670, 698, 729, 743, 777, 782, 801, 811, 819, 852, 866, 891, 906, 912, 934, 937, 946, 973, 1002, 1007, 1045, 1057, 1058, 1065, 1075, 1095, 1104, 1110, 1117, 1134, 1142, 1170, 1177, 1178, 1189, 1217, 1224, 1249, 1252, 1276, 1286, 1292, 1298, 1300, 1327, 1328, 1342, 1347, 1352, 1363, 1371, 1375, 1384, 1389, 1392, 1395, 1404, 1409, 1410, 1414, 1478, 1486, 1492, 1493, 1497, 1498, 1499, 1510, 1512, 1531, 1544, 1683, 1763, 2973, 3019, 3020, 3022, 3024, 3027, 3030, 3049, 3057, 3067, 3072, 3080, 3082, 3087, 3092, 3122, 3126, 3136, 3138, 3160, 3484, 3512, 3575, 3628
Zero-point energy: 1046 kJ/mol
Entropy at 298.15 K (vibrations below 60 cm^-1 counted as 60): 705.1 J/(mol K)
Rotational constants (GHz): 0.223, 0.140, 0.103

48
CC(=O)N[C@@H]1S[C@@H]([C@H](NC2CCCCC2)Oc2nnns2)[C@H]1CN C14H24N6O2S2
C -2.58 5.07 -2.41
C -2.23 3.82 -1.63
O -3.08 3.10 -1.14
N -0.89 3.53 -1.57
C -0.40 2.42 -0.83
S 0.56 2.79 0.73
C 1.52 1.44 -0.06
C 1.28 0.06 0.53
N -0.01 -0.14 1.00
C -0.37 -1.46 1.52
C -1.74 -1.37 2.16
C -2.19 -2.72 2.71
C -2.19 -3.78 1.62
C -0.82 -3.87 0.95
C -0.38 -2.51 0.41
O 2.27 -0.13 1.65
C 3.48 -0.49 1.28
N 3.88 -0.63 0.04
N 5.18 -1.02 -0.00
N 5.77 -1.18 1.12
S 4.72 -0.84 2.41
C 0.82 1.69 -1.42
C 0.57 0.50 -2.33
N 1.77 -0.13 -2.86
H -3.37 5.59 -1.88
H -1.73 5.73 -2.55
H -2.96 4.77 -3.38
H -0.24 4.22 -1.88
H -1.23 1.76 -0.61
H 2.59 1.63 -0.07
H 1.55 -0.71 -0.19
H -0.31 0.61 1.60
H 0.36 -1.78 2.28
H -2.45 -1.01 1.41
H -1.72 -0.62 2.96
H -1.52 -3.03 3.51
H -3.19 -2.63 3.15
H -2.93 -3.52 0.86
H -2.47 -4.75 2.03
H -0.08 -4.22 1.69
H -0.83 -4.60 0.15
H -1.07 -2.18 -0.37
H 0.61 -2.60 -0.05
H 1.42 2.43 -1.95
H -0.01 -0.25 -1.79
H -0.05 0.82 -3.17
H 2.24 0.50 -3.50
H 2.44 -0.34 -2.13

### CC(=O)N[C@@H]1S[C@H]([C@@H](NC2CCCCC2)Oc2nnns2)[C@@H]1CN, C14H24N6O2S2

Frequencies (harmonic, cm-1): 23, 26, 30, 32, 43, 48, 58, 71, 98, 121, 122, 148, 159, 167, 174, 191, 200, 221, 231, 276, 303, 306, 324, 350, 373, 402, 408, 423, 462, 469, 473, 498, 521, 537, 574, 580, 591, 599, 634, 657, 666, 685, 701, 747, 775, 800, 810, 818, 832, 836, 859, 866, 870, 895, 908, 911, 922, 936, 945, 1003, 1004, 1041, 1056, 1058, 1071, 1088, 1095, 1098, 1102, 1114, 1128, 1141, 1145, 1172, 1179, 1199, 1216, 1230, 1251, 1271, 1278, 1286, 1296, 1301, 1324, 1334, 1340, 1345, 1347, 1350, 1358, 1362, 1375, 1384, 1390, 1392, 1395, 1404, 1406, 1414, 1417, 1480, 1486, 1492, 1493, 1493, 1498, 1499, 1506, 1512, 1518, 1527, 1660, 1757, 2980, 3015, 3019, 3021, 3023, 3028, 3046, 3047, 3058, 3064, 3069, 3082, 3083, 3088, 3103, 3111, 3118, 3122, 3139, 3175, 3490, 3497, 3501, 3590
Zero-point energy: 1048 kJ/mol
Entropy at 298.15 K (vibrations below 60 cm^-1 counted as 60): 692.0 J/(mol K)
Rotational constants (GHz): 0.235, 0.150, 0.114

48
CC(=O)N[C@@H]1S[C@H]([C@@H](NC2CCCCC2)Oc2nnns2)[C@@H]1CN C14H24N6O2S2
C 1.50 4.34 1.65
C 1.58 3.19 0.69
O 2.61 2.89 0.11
N 0.42 2.48 0.46
C -0.70 2.47 1.34
S -0.61 1.28 2.78
C -1.71 0.40 1.61
C -1.06 -0.75 0.86
N 0.26 -0.51 0.48
C 0.92 -1.51 -0.36
C 0.42 -1.43 -1.80
C 1.16 -2.42 -2.69
C 2.67 -2.19 -2.63
C 3.18 -2.25 -1.19
C 2.42 -1.27 -0.30
O -1.09 -1.94 1.77
C -2.22 -2.62 1.80
N -3.32 -2.30 1.17
N -4.29 -3.21 1.41
N -3.99 -4.18 2.18
S -2.39 -4.06 2.72
C -1.92 1.70 0.79
C -2.07 1.60 -0.73
N -2.22 2.88 -1.40
H 2.45 4.86 1.65
H 1.29 3.98 2.66
H 0.71 5.04 1.38
H 0.59 1.60 -0.01
H -0.92 3.48 1.67
H -2.62 0.04 2.08
H -1.67 -1.03 0.00
H 0.82 -0.28 1.30
H 0.72 -2.52 0.03
H 0.60 -0.41 -2.16
H -0.65 -1.61 -1.84
H 0.80 -2.34 -3.71
H 0.94 -3.44 -2.36
H 2.89 -1.20 -3.05
H 3.19 -2.92 -3.25
H 4.24 -2.04 -1.16
H 3.04 -3.27 -0.81
H 2.77 -1.36 0.73
H 2.62 -0.24 -0.62
H -2.81 2.19 1.18
H -1.21 1.08 -1.16
H -2.95 0.98 -0.95
H -1.39 3.44 -1.26
H -3.01 3.39 -1.04

### C=C[C@H](C[C@H](C=C)C(C)=O)SC, C10H16OS

Frequencies (harmonic, cm-1): 28, 51, 58, 76, 82, 101, 114, 150, 165, 185, 233, 244, 271, 286, 308, 353, 382, 445, 496, 579, 619, 651, 671, 743, 782, 819, 889, 935, 942, 949, 968, 974, 981, 987, 1022, 1023, 1024, 1081, 1115, 1126, 1174, 1196, 1218, 1266, 1277, 1313, 1319, 1333, 1355, 1368, 1381, 1396, 1456, 1459, 1474, 1474, 1481, 1484, 1493, 1681, 1685, 1771, 3040, 3040, 3042, 3054, 3068, 3104, 3113, 3130, 3136, 3142, 3146, 3146, 3153, 3163, 3233, 3237
Zero-point energy: 622 kJ/mol
Entropy at 298.15 K (vibrations below 60 cm^-1 counted as 60): 520.0 J/(mol K)
Rotational constants (GHz): 1.222, 0.463, 0.418

28
C=C[C@H](C[C@H](C=C)C(C)=O)SC C10H16OS
C -2.26 -0.33 1.22
C -1.74 0.42 0.24
C -1.00 -0.13 -0.93
C 0.37 0.52 -1.12
C 1.24 0.49 0.14
C 2.58 1.11 -0.12
C 3.08 2.13 0.57
C 1.48 -0.94 0.62
C 1.70 -1.11 2.10
O 1.52 -1.87 -0.15
S -1.94 0.15 -2.46
C -3.33 -0.95 -2.17
H -2.14 -1.41 1.21
H -2.80 0.11 2.04
H -1.88 1.50 0.25
H -0.87 -1.21 -0.82
H 0.24 1.57 -1.42
H 0.89 0.02 -1.93
H 0.75 1.04 0.95
H 3.15 0.67 -0.93
H 4.05 2.55 0.34
H 2.53 2.59 1.38
H 2.03 -2.12 2.32
H 0.75 -0.91 2.61
H 2.42 -0.38 2.46
H -3.85 -0.68 -1.26
H -4.00 -0.85 -3.02
H -2.99 -1.99 -2.10